Bond dissociation enthalpy by substituent (calculated, gas phase, 298.15 K, ±0.6 kcal/mol)

substituent	molecule	product	bond dissociation enthalpy (kcal/mol)
cyano	COC(=O)CNS(=O)(=O)c1cccc(C#N)c1	COC(=O)[CH]NS(=O)(=O)c1cccc(C#N)c1 + [H]	87.5
formyl	COC(=O)CNS(=O)(=O)c1cccc(C=O)c1	COC(=O)[CH]NS(=O)(=O)c1cccc(C=O)c1 + [H]	87.0
bromo	COC(=O)CNS(=O)(=O)c1cccc(Br)c1	COC(=O)[CH]NS(=O)(=O)c1cccc(Br)c1 + [H]	87.3
carbamoyl	COC(=O)CNS(=O)(=O)c1cccc(C(N)=O)c1	COC(=O)[CH]NS(=O)(=O)c1cccc(C(N)=O)c1 + [H]	87.9
methylthio	COC(=O)CNS(=O)(=O)c1cccc(SC)c1	COC(=O)[CH]NS(=O)(=O)c1cccc(SC)c1 + [H]	86.7
carboxy	COC(=O)CNS(=O)(=O)c1cccc(C(=O)O)c1	COC(=O)[CH]NS(=O)(=O)c1cccc(C(=O)O)c1 + [H]	85.8
mercapto	COC(=O)CNS(=O)(=O)c1cccc(S)c1	COC(=O)[CH]NS(=O)(=O)c1cccc(S)c1 + [H]	86.2
ethyl	CCc1cccc(S(=O)(=O)NCC(=O)OC)c1	CCc1cccc(S(=O)(=O)N[CH]C(=O)OC)c1 + [H]	86.7
acetyl	COC(=O)CNS(=O)(=O)c1cccc(C(C)=O)c1	COC(=O)[CH]NS(=O)(=O)c1cccc(C(C)=O)c1 + [H]	87.0
ethynyl	C#Cc1cccc(S(=O)(=O)NCC(=O)OC)c1	C#Cc1cccc(S(=O)(=O)N[CH]C(=O)OC)c1 + [H]	86.5
dimethylamino	COC(=O)CNS(=O)(=O)c1cccc(N(C)C)c1	COC(=O)[CH]NS(=O)(=O)c1cccc(N(C)C)c1 + [H]	86.4
methoxy	COC(=O)CNS(=O)(=O)c1cccc(OC)c1	COC(=O)[CH]NS(=O)(=O)c1cccc(OC)c1 + [H]	86.7
H	COC(=O)CNS(=O)(=O)c1ccccc1	COC(=O)[CH]NS(=O)(=O)c1ccccc1 + [H]	86.3
amino	COC(=O)CNS(=O)(=O)c1cccc(N)c1	COC(=O)[CH]NS(=O)(=O)c1cccc(N)c1 + [H]	86.7
hydroxy	COC(=O)CNS(=O)(=O)c1cccc(O)c1	COC(=O)[CH]NS(=O)(=O)c1cccc(O)c1 + [H]	86.6
chloro	COC(=O)CNS(=O)(=O)c1cccc(Cl)c1	COC(=O)[CH]NS(=O)(=O)c1cccc(Cl)c1 + [H]	84.9
aminomethyl	COC(=O)CNS(=O)(=O)c1cccc(CN)c1	COC(=O)[CH]NS(=O)(=O)c1cccc(CN)c1 + [H]	85.9
cyclopropyl	COC(=O)CNS(=O)(=O)c1cccc(C2CC2)c1	COC(=O)[CH]NS(=O)(=O)c1cccc(C2CC2)c1 + [H]	84.5
isopropyl	COC(=O)CNS(=O)(=O)c1cccc(C(C)C)c1	COC(=O)[CH]NS(=O)(=O)c1cccc(C(C)C)c1 + [H]	86.6
fluoro	COC(=O)CNS(=O)(=O)c1cccc(F)c1	COC(=O)[CH]NS(=O)(=O)c1cccc(F)c1 + [H]	86.7
hydroxymethyl	COC(=O)CNS(=O)(=O)c1cccc(CO)c1	COC(=O)[CH]NS(=O)(=O)c1cccc(CO)c1 + [H]	87.2
vinyl	C=Cc1cccc(S(=O)(=O)NCC(=O)OC)c1	C=Cc1cccc(S(=O)(=O)N[CH]C(=O)OC)c1 + [H]	86.4
nitro	COC(=O)CNS(=O)(=O)c1cccc([N+](=O)[O-])c1	COC(=O)[CH]NS(=O)(=O)c1cccc([N+](=O)[O-])c1 + [H]	87.7
methyl	COC(=O)CNS(=O)(=O)c1cccc(C)c1	COC(=O)[CH]NS(=O)(=O)c1cccc(C)c1 + [H]	86.5

substituent	molecule	product	bond dissociation enthalpy (kcal/mol)
dihydroxyboryl	C[Si](C)(C)CC(O)B(O)O	C[Si](C)(C)[CH]C(O)B(O)O + [H]	93.7
4-aminophenyl	C[Si](C)(C)CC(O)c1ccc(N)cc1	C[Si](C)(C)[CH]C(O)c1ccc(N)cc1 + [H]	98.5
H	C[Si](C)(C)CCO	C[Si](C)(C)[CH]CO + [H]	98.1
4-fluorophenyl	C[Si](C)(C)CC(O)c1ccc(F)cc1	C[Si](C)(C)[CH]C(O)c1ccc(F)cc1 + [H]	98.6
hydroxy	C[Si](C)(C)CC(O)O	C[Si](C)(C)[CH]C(O)O + [H]	98.9
cyano	C[Si](C)(C)CC(O)C#N	C[Si](C)(C)[CH]C(O)C#N + [H]	99.3
hydroxymethyl	C[Si](C)(C)CC(O)CO	C[Si](C)(C)[CH]C(O)CO + [H]	99.6

substituent	molecule	product	bond dissociation enthalpy (kcal/mol)
4-(trifluoromethyl)phenyl	CN(CO)C(=O)Cc1ccc(C(F)(F)F)cc1	C[N]CO + O=[C]Cc1ccc(C(F)(F)F)cc1	93.0
methoxy	COCC(=O)N(C)CO	COC[C]=O + C[N]CO	92.8
acetyl	CC(=O)CC(=O)N(C)CO	CC(=O)C[C]=O + C[N]CO	95.2
methoxycarbonyl	COC(=O)CC(=O)N(C)CO	COC(=O)C[C]=O + C[N]CO	95.4
hydroxymethyl	CN(CO)C(=O)CCO	C[N]CO + O=[C]CCO	94.0
2-thienyl	CN(CO)C(=O)Cc1cccs1	C[N]CO + O=[C]Cc1cccs1	93.4
cyano	CN(CO)C(=O)CC#N	C[N]CO + N#CC[C]=O	95.3
acetamido	CC(=O)NCC(=O)N(C)CO	CC(=O)NC[C]=O + C[N]CO	96.2
chloro	CN(CO)C(=O)CCl	C[N]CO + O=[C]CCl	91.9
cyclopropyl	CN(CO)C(=O)CC1CC1	C[N]CO + O=[C]CC1CC1	91.7
phenyl	CN(CO)C(=O)Cc1ccccc1	C[N]CO + O=[C]Cc1ccccc1	93.3
acetoxy	CC(=O)OCC(=O)N(C)CO	CC(=O)OC[C]=O + C[N]CO	93.4
amino	CN(CO)C(=O)CN	C[N]CO + NC[C]=O	92.4
dimethylamino	CN(C)CC(=O)N(C)CO	CN(C)C[C]=O + C[N]CO	93.9
nitro	CN(CO)C(=O)C[N+](=O)[O-]	C[N]CO + O=[C]C[N+](=O)[O-]	93.9
chloromethyl	CN(CO)C(=O)CCCl	C[N]CO + O=[C]CCCl	93.2
isopropyl	CC(C)CC(=O)N(C)CO	CC(C)C[C]=O + C[N]CO	92.1
carboxy	CN(CO)C(=O)CC(=O)O	C[N]CO + O=[C]CC(=O)O	95.3
H	CC(=O)N(C)CO	C[C]=O + C[N]CO	92.1
benzyl	CN(CO)C(=O)CCc1ccccc1	C[N]CO + O=[C]CCc1ccccc1	93.4
propynyl	CC#CCC(=O)N(C)CO	CC#CC[C]=O + C[N]CO	93.0
difluoromethyl	CN(CO)C(=O)CC(F)F	C[N]CO + O=[C]CC(F)F	93.6
formyl	CN(CO)C(=O)CC=O	C[N]CO + O=[C]CC=O	93.3
vinyl	C=CCC(=O)N(C)CO	C=CC[C]=O + C[N]CO	92.0
aminomethyl	CN(CO)C(=O)CCN	C[N]CO + NCC[C]=O	93.1
trifluoromethyl	CN(CO)C(=O)CC(F)(F)F	C[N]CO + O=[C]CC(F)(F)F	92.5
hydroxy	CN(CO)C(=O)CO	C[N]CO + O=[C]CO	95.2
methylthio	CSCC(=O)N(C)CO	CSC[C]=O + C[N]CO	93.9
tert-butyl	CN(CO)C(=O)CC(C)(C)C	C[N]CO + CC(C)(C)C[C]=O	90.9
methylsulfonyl	CN(CO)C(=O)CS(C)(=O)=O	C[N]CO + CS(=O)(=O)C[C]=O	98.8
ethyl	CCCC(=O)N(C)CO	CCC[C]=O + C[N]CO	92.1
methyl	CCC(=O)N(C)CO	CC[C]=O + C[N]CO	92.0
bromo	CN(CO)C(=O)CBr	C[N]CO + O=[C]CBr	91.5
mercapto	CN(CO)C(=O)CS	C[N]CO + O=[C]CS	92.8
carbamoyl	CN(CO)C(=O)CC(N)=O	C[N]CO + NC(=O)C[C]=O	96.1
ethynyl	C#CCC(=O)N(C)CO	C#CC[C]=O + C[N]CO	93.3
fluoro	CN(CO)C(=O)CF	C[N]CO + O=[C]CF	92.8